# Vibrations (calculated, isolated molecules, harmonic)

## COc1ccc(F)cc1C(=O)NCCc1nnno1, C11H11FN4O3

Frequencies (harmonic, cm-1): 16, 20, 48, 55, 74, 92, 123, 126, 182, 218, 233, 259, 269, 301, 304, 374, 389, 395, 416, 453, 478, 517, 560, 605, 638, 660, 672, 684, 700, 710, 716, 753, 789, 817, 827, 884, 931, 946, 951, 978, 989, 1048, 1058, 1077, 1093, 1112, 1130, 1166, 1183, 1211, 1230, 1242, 1264, 1281, 1296, 1307, 1326, 1341, 1408, 1413, 1438, 1453, 1476, 1481, 1482, 1508, 1516, 1534, 1578, 1587, 1640, 1664, 1718, 3031, 3060, 3086, 3106, 3109, 3146, 3162, 3213, 3221, 3230, 3598
Zero-point energy: 588.4 kJ/mol
Entropy at 298.15 K (vibrations below 60 cm^-1 counted as 60): 552.2 J/(mol K)
Rotational constants (GHz): 0.704, 0.215, 0.181

## COc1ccc(F)cc1SP(C)C, C9H12FOPS

Frequencies (harmonic, cm-1): 40, 63, 68, 91, 151, 171, 211, 221, 234, 239, 265, 267, 270, 303, 380, 394, 412, 463, 473, 483, 578, 586, 692, 694, 719, 731, 753, 820, 835, 869, 901, 909, 922, 940, 974, 1060, 1092, 1151, 1181, 1211, 1227, 1287, 1294, 1311, 1323, 1326, 1426, 1455, 1465, 1470, 1478, 1479, 1508, 1515, 1528, 1632, 1646, 3020, 3026, 3026, 3089, 3108, 3111, 3133, 3142, 3159, 3211, 3213, 3227
Zero-point energy: 506.4 kJ/mol
Entropy at 298.15 K (vibrations below 60 cm^-1 counted as 60): 497.9 J/(mol K)
Rotational constants (GHz): 0.761, 0.520, 0.371

## COc1ccc(N(C)[C@H]2CCCOC2)c([C@H](O)c2ccccc2)c1, C20H25NO3

Frequencies (harmonic, cm-1): 29, 37, 39, 48, 52, 61, 93, 123, 152, 168, 174, 181, 214, 222, 233, 246, 260, 285, 300, 320, 352, 371, 382, 411, 426, 437, 448, 457, 463, 478, 507, 549, 563, 587, 614, 626, 650, 675, 710, 731, 735, 763, 775, 802, 828, 836, 852, 867, 872, 879, 898, 940, 944, 950, 968, 982, 995, 996, 1008, 1017, 1028, 1050, 1067, 1079, 1082, 1101, 1111, 1128, 1146, 1150, 1160, 1172, 1183, 1185, 1192, 1196, 1200, 1212, 1216, 1221, 1252, 1255, 1274, 1294, 1299, 1310, 1322, 1327, 1336, 1343, 1349, 1354, 1360, 1386, 1392, 1411, 1426, 1449, 1459, 1479, 1482, 1484, 1492, 1495, 1501, 1505, 1506, 1511, 1515, 1517, 1528, 1544, 1629, 1631, 1649, 1655, 2948, 2972, 2979, 2983, 3021, 3032, 3040, 3045, 3089, 3089, 3100, 3101, 3110, 3126, 3147, 3160, 3174, 3181, 3182, 3191, 3200, 3203, 3206, 3211, 3561
Zero-point energy: 1101.9 kJ/mol
Entropy at 298.15 K (vibrations below 60 cm^-1 counted as 60): 639.7 J/(mol K)
Rotational constants (GHz): 0.271, 0.200, 0.132

## COc1ccc(N(C)[C@H]2CN[C@H]3CCOC[C@@H]3C[C@H](C)C2)cn1, C18H29N3O2

Frequencies (harmonic, cm-1): 21, 24, 30, 65, 78, 96, 111, 132, 154, 161, 185, 196, 214, 225, 233, 252, 270, 283, 295, 300, 312, 340, 357, 359, 398, 425, 434, 444, 459, 469, 489, 523, 531, 540, 569, 602, 627, 650, 671, 718, 761, 768, 788, 824, 840, 843, 850, 889, 891, 924, 927, 933, 951, 967, 978, 995, 1018, 1023, 1028, 1032, 1055, 1074, 1076, 1096, 1104, 1125, 1137, 1146, 1154, 1159, 1162, 1185, 1187, 1191, 1199, 1205, 1215, 1232, 1248, 1258, 1269, 1284, 1299, 1304, 1313, 1319, 1326, 1336, 1338, 1344, 1349, 1353, 1372, 1382, 1384, 1393, 1401, 1409, 1415, 1418, 1422, 1427, 1434, 1462, 1474, 1482, 1485, 1492, 1493, 1496, 1503, 1503, 1508, 1511, 1514, 1514, 1523, 1530, 1535, 1611, 1657, 2931, 2978, 2992, 2997, 2999, 3006, 3016, 3017, 3026, 3029, 3033, 3050, 3054, 3072, 3080, 3083, 3086, 3092, 3098, 3107, 3110, 3113, 3126, 3146, 3163, 3174, 3206, 3221, 3533
Zero-point energy: 1213.0 kJ/mol
Entropy at 298.15 K (vibrations below 60 cm^-1 counted as 60): 635.0 J/(mol K)
Rotational constants (GHz): 0.709, 0.108, 0.099

## COc1ccc(N(O)B(O)O)cc1OC, C8H12BNO5

Frequencies (harmonic, cm-1): 27, 58, 83, 100, 110, 148, 174, 192, 226, 237, 271, 296, 302, 329, 374, 378, 401, 410, 464, 478, 503, 506, 571, 607, 623, 636, 656, 665, 733, 784, 814, 866, 867, 923, 987, 1031, 1052, 1069, 1092, 1115, 1162, 1182, 1183, 1209, 1218, 1250, 1283, 1300, 1327, 1373, 1386, 1440, 1460, 1479, 1489, 1503, 1505, 1506, 1517, 1518, 1564, 1643, 1665, 3014, 3020, 3079, 3088, 3156, 3158, 3216, 3233, 3258, 3750, 3852, 3877
Zero-point energy: 556.4 kJ/mol
Entropy at 298.15 K (vibrations below 60 cm^-1 counted as 60): 510.1 J/(mol K)
Rotational constants (GHz): 1.055, 0.353, 0.269

## COc1ccc(N)c(Oc2nc(C)c[nH]2)c1NC(C)=O, C13H16N4O3

Frequencies (harmonic, cm-1): 34, 40, 46, 60, 73, 82, 86, 134, 145, 150, 167, 200, 224, 250, 262, 305, 308, 324, 341, 347, 354, 385, 409, 464, 491, 494, 515, 540, 605, 614, 626, 641, 652, 658, 661, 709, 740, 750, 767, 768, 786, 810, 819, 925, 962, 976, 996, 1015, 1021, 1051, 1058, 1064, 1069, 1127, 1137, 1166, 1184, 1199, 1223, 1256, 1258, 1294, 1304, 1317, 1326, 1378, 1392, 1409, 1421, 1478, 1480, 1486, 1494, 1498, 1505, 1513, 1521, 1525, 1530, 1560, 1575, 1622, 1640, 1667, 1695, 1737, 3022, 3042, 3060, 3091, 3108, 3128, 3143, 3155, 3157, 3179, 3223, 3277, 3448, 3500, 3629, 3654
Zero-point energy: 757.9 kJ/mol
Entropy at 298.15 K (vibrations below 60 cm^-1 counted as 60): 599.5 J/(mol K)
Rotational constants (GHz): 0.558, 0.249, 0.188